Calculated proton affinities of CN(OC=NO)c1ccc(C(=O)Nc2nnno2)o1 (gas phase, 298.15 K, from a machine-learned potential, ±0.7 kcal/mol):

{"ion_formed": "CN(OC=NO)c1ccc(C(=O)Nc2[nH+]nno2)o1", "atom": "N", "proton_affinity_kcal_per_mol": 216.3}
{"ion_formed": "CN(OC=[NH+]O)c1ccc(C(=O)Nc2nnno2)o1", "atom": "N", "proton_affinity_kcal_per_mol": 214.8}
{"ion_formed": "CN(OC=NO)c1ccc(C(=[OH+])Nc2nnno2)o1", "atom": "O", "proton_affinity_kcal_per_mol": 207.3}
{"ion_formed": "C[NH+](OC=NO)c1ccc(C(=O)Nc2nnno2)o1", "atom": "N", "proton_affinity_kcal_per_mol": 198.9}
{"ion_formed": "CN(OC=NO)c1ccc(C(=O)Nc2n[nH+]no2)o1", "atom": "N", "proton_affinity_kcal_per_mol": 196.0}
{"ion_formed": "CN(OC=NO)c1ccc(C(=O)Nc2nn[nH+]o2)o1", "atom": "N", "proton_affinity_kcal_per_mol": 188.4}